## Electron affinities of radicals (calculated, isolated molecules, 298.15 K, ±2 kJ/mol)

radical: anion, electron affinity (kJ/mol)
CSCNC(=O)[CH]Cl: CSCNC(=O)[CH-]Cl, 193
[O]CCC1CCC2(OC(F)(F)F)CCC2C1: [O-]CCC1CCC2(OC(F)(F)F)CCC2C1, 205
COC(=O)CC(=O)O[CH]C=O: COC(=O)CC(=O)O[CH-]C=O, 217
C=C([S])C[Si](C)(CC(F)F)n1nc2ncc(P(C)C)nc2n1: C=C([S-])C[Si](C)(CC(F)F)n1nc2ncc(P(C)C)nc2n1, 273
C=C(C)C1NC(=O)[C]1C(=O)O: C=C(C)C1NC(=O)[C-]1C(=O)O, 295
COC(=O)[CH]C(=O)OCC=O: COC(=O)[CH-]C(=O)OCC=O, 300
CSC[N]C(=O)CCl: CSC[N-]C(=O)CCl, 313
C#Cc1cccc(S(=O)(=O)[N]CCC)c1: C#Cc1cccc(S(=O)(=O)[N-]CCC)c1, 319
[C]#Cc1cccc(S(=O)(=O)NCCC)c1: [C-]#Cc1cccc(S(=O)(=O)NCCC)c1, 349
C=C(C)C1[N]C(=O)C1C(=O)O: C=C(C)C1[N-]C(=O)C1C(=O)O, 357
C=C(C)C1NC(=O)C1C([O])=O: C=C(C)C1NC(=O)C1C(=O)[O-], 370